**Computed electron affinities of radicals (isolated molecules, 298.15 K, from a machine-learned potential, ±0.5 kcal/mol)**

radical: anion, electron affinity (kcal/mol)
CC(=O)CCC(C)[NH]: CC(=O)CCC(C)[NH-], 27.5
CC(=O)[CH]CC(C)N: CC(=O)[CH-]CC(C)N, 43.9
[CH2]C(=O)CCC(C)N: [CH2-]C(=O)CCC(C)N, 46.9
CS(=O)(=O)[C]1CCN(C(N)=O)C(=O)C1: CS(=O)(=O)[C-]1CCN(C(N)=O)C(=O)C1, 53.1
[CH2]S(=O)(=O)C1CCN(C(N)=O)C(=O)C1: [CH2-]S(=O)(=O)C1CCN(C(N)=O)C(=O)C1, 64.2
CS(=O)(=O)C1[CH]C(=O)N(C(N)=O)CC1: CS(=O)(=O)C1[CH-]C(=O)N(C(N)=O)CC1, 66.6
C#Cc1ccc2nc([S])[nH]c2c1: C#Cc1ccc2nc([S-])[nH]c2c1, 70.0
[C]#Cc1ccc2nc(S)[nH]c2c1: [C-]#Cc1ccc2nc(S)[nH]c2c1, 72.4
CS(=O)(=O)C1CCN(C([NH])=O)C(=O)C1: CS(=O)(=O)C1CCN(C([NH-])=O)C(=O)C1, 74.2
C#Cc1ccc2c(c1)[N]C(S)=N2: C#Cc1ccc2nc(S)[n-]c2c1, 77.2